Isomers (calculated, gas phase, 298.15 K, ±1.3 kJ/mol)

**C9H14O4**

| isomer | enthalpy above the lowest of these (kJ/mol) |
| --- | --- |
| C=C[C@H](CC(=O)O)OC/C=C\CO | 0 |
| C=C[C@H](CC(=O)O)OC/C=C/CO | 3 |

**C6H13ClO**

| isomer | enthalpy above the lowest of these (kJ/mol) |
| --- | --- |
| CC(C)(C)[C@H](Cl)CO | 0 |
| OCCCCCCCl | 27 |